Computed reaction energies (gas phase, 298.15 K, ±0.6 kcal/mol):

reaction,type,reaction enthalpy (kcal/mol)
CC(O)=CO + ClCl (chlorine) = OC=C(O)CCl + Cl (hydrogen chloride),chlorination of a saturated carbon,-28.2
CC(O)=CO + Cl (hydrogen chloride) = CC(O)(Cl)CO,addition of hydrogen chloride to the C=C bond,-16.5
CC(O)=CO + [H][H] (hydrogen) = CC(O)CO,hydrogenation of the C=C bond,-23.5
CC(O)=CO + Cl (hydrogen chloride) = CC(O)C(O)Cl,addition of hydrogen chloride to the C=C bond,-14.7
CC(=O)NC1CCN(S)C(=O)C1 + O (water) = CC(=O)O (acetic acid) + NC1CCN(S)C(=O)C1,hydrolysis of the C(=O)-N bond,5.3
CC(=O)NC1CCN(S)C(=O)C1 + C (methane) = CC (ethane) + O=CNC1CCN(S)C(=O)C1,exchange of groups with methane,9.3
CC(=O)NC1CCN(S)C(=O)C1 + ClCl (chlorine) = CC(=O)NC1CC(=O)N(S)C(Cl)C1 + Cl (hydrogen chloride),chlorination of a saturated carbon,-31.6
CC(=O)NC1CCN(S)C(=O)C1 + ClCl (chlorine) = O=C(CCl)NC1CCN(S)C(=O)C1 + Cl (hydrogen chloride),chlorination of a saturated carbon,-26.7
CN(C=CF)CP(C)C + O (water) = CN(CP(C)C)C(O)CF,addition of water to the C=C bond,-12.7
CN(C=CF)CP(C)C + ClCl (chlorine) = CN(C=CF)C(Cl)P(C)C + Cl (hydrogen chloride),chlorination of a saturated carbon,-33.3
CN(C=CF)CP(C)C + Cl (hydrogen chloride) = CN(CC(F)Cl)CP(C)C,addition of hydrogen chloride to the C=C bond,-14.2
CN(C=CF)CP(C)C + [H][H] (hydrogen) = CN(CCF)CP(C)C,hydrogenation of the C=C bond,-27.8